A distorted molecule: calculated positions (Å) and forces (eV/Å, ±0.009); atoms in the order of the SMILES, hydrogens last

# CC(=O)Oc1cncs1

Energy above the relaxed shape: 4.327 eV

Positions:
C1 -1.424 1.754 -1.745
C2 -0.775 1.239 -0.490
O3 -0.412 2.029 0.340
O4 -0.367 -0.152 -0.768
C5 0.445 -0.660 0.340
C6 0.875 -0.317 1.369
N7 1.349 -1.449 2.117
C8 1.483 -2.549 1.427
S9 0.693 -2.482 0.069
H10 -2.557 0.982 -2.105
H11 -1.797 2.830 -1.626
H12 -0.937 1.521 -2.622
H13 0.698 0.509 1.930
H14 2.084 -3.478 1.767

Forces:
C1 -5.983 -1.043 0.776
C2 0.986 0.267 -2.821
O3 -0.146 -2.010 0.491
O4 0.868 2.401 3.690
C5 -6.942 -6.512 -16.242
C6 4.628 0.191 12.884
N7 2.674 0.839 1.640
C8 1.985 -0.281 4.461
S9 -2.262 1.446 -5.485
H10 3.110 2.297 1.554
H11 0.786 -1.759 -0.271
H12 1.683 -0.045 -1.589
H13 0.036 2.469 1.175
H14 -1.421 1.739 -0.263